Calculated reaction thermochemistry (isolated molecules, 298.15 K, ±0.7 kcal/mol)

reaction	type	heat of reaction (kcal/mol)	Gibbs energy of reaction (kcal/mol)	log10 K
CC(=O)CNC(CC=O)C(=O)O + hydrogen ([H][H]) = CC(=O)CNC(CCO)C(=O)O	reverse of the loss of hydrogen from the alcohol	-19.5	-10.3	7.5
COC(=O)C(CCO)NCC(C)=O + water (O) = CC(=O)CNC(CCO)C(=O)O + methanol (CO)	reverse of the esterification with methanol	4.2	2.7	-2.0
CC(=O)CNC(O)C(=O)O + acetic acid (CC(=O)O) = CC(=O)CNC(OC(C)=O)C(=O)O + water (O)	reverse of the hydrolysis of the C(=O)-O bond	1.1	1.9	-1.4
COC(C)(O)CNC(OC(C)=O)C(=O)O = CC(=O)CNC(OC(C)=O)C(=O)O + methanol (CO)	reverse of the addition of methanol to the carbonyl group	6.2	-7.3	5.3
ethane (CC) + NCNC(NC=O)C(=O)O = CC(=O)NC(NCN)C(=O)O + methane (C)	reverse of the exchange of groups with methane	-11.3	-11.0	8.1
CNC(=O)C(NCN)NC(C)=O + water (O) = CC(=O)NC(NCN)C(=O)O + methylamine (CN)	reverse of the condensation of the acid with methylamine	7.2	6.5	-4.7
CC(=O)NNC[N+](=O)[O-] + acetic acid (CC(=O)O) = CC(=O)NNC(C(=O)O)[N+](=O)[O-] + methane (C)	reverse of the exchange of groups with methane	2.9	6.1	-4.5
O=C(CCl)NNC(C(=O)O)[N+](=O)[O-] + hydrogen chloride (Cl) = CC(=O)NNC(C(=O)O)[N+](=O)[O-] + chlorine (ClCl)	reverse of the chlorination of a saturated carbon	25.1	24.0	-17.6